Bond strengths of CC(=O)C1CCC(Br)C1 (computed, gas phase, 298.15 K, ±2 kJ/mol):

bond	radicals formed	bond dissociation enthalpy (kJ/mol)
C-Br	CC(=O)C1C[CH]CC1 + bromine atom ([Br])	293.6
C-C	acetyl radical (C[C]=O) + BrC1C[CH]CC1	338.8
C-C	methyl radical ([CH3]) + O=[C]C1CCC(Br)C1	356.4
C-H	CC(=O)[C]1CCC(Br)C1 + hydrogen atom ([H])	366.8
C-H	CC(=O)C1[CH]C(Br)CC1 + hydrogen atom ([H])	395.1
C-H	CC(=O)C1C[CH]C(Br)C1 + hydrogen atom ([H])	396.0
C-H	[CH2]C(=O)C1CCC(Br)C1 + hydrogen atom ([H])	403.9
C-H	CC(=O)C1CC[C](Br)C1 + hydrogen atom ([H])	407.3
C-H	CC(=O)C1[CH]CC(Br)C1 + hydrogen atom ([H])	408.2